Computed enthalpies of isomers (isolated molecules, 298.15 K)

C16H15NO (±3 kJ/mol):

isomer,ΔH relative to the lowest isomer listed (kJ/mol)
NCc1cc2ccc(Cc3ccccc3)cc2o1,1
NCc1ccc2cc(Cc3ccccc3)oc2c1,0
CN(C)c1ccc2cc(-c3ccccc3)oc2c1,29

C6H13NO2S (±0.8 kJ/mol):

isomer,ΔH relative to the lowest isomer listed (kJ/mol)
CC(=O)[C@@H](CN)C[S@](C)=O,2
CC(=O)[C@@H](CN)C[S@@](C)=O,0

C5H7F2NO (±0.8 kJ/mol):

isomer,ΔH relative to the lowest isomer listed (kJ/mol)
O=C1N[C@@H](CF)[C@@H]1CF,0
O=C1N[C@@H](CF)[C@H]1CF,5

C11H20Si (±0.9 kJ/mol):

isomer,ΔH relative to the lowest isomer listed (kJ/mol)
C=C[C@@H]([SiH3])C[C@H](C=C)C1CCC1,4
C=C[C@@H]([SiH3])C[C@@H](C=C)C1CCC1,0

C12H14O2 (±1 kJ/mol):

isomer,ΔH relative to the lowest isomer listed (kJ/mol)
COCc1cccc(/C=C\C(C)=O)c1,20
COCc1cccc(/C=C/C(C)=O)c1,0

C14H25N (±1 kJ/mol):

isomer,ΔH relative to the lowest isomer listed (kJ/mol)
C1CCC[C@@H]2[C@@H](CC1)[C@@H]1CCCCN[C@H]21,0
C1CCC[C@@H]2[C@H](CC1)[C@@H]1CCCCN[C@H]21,4
C1CCC[C@@H]2[C@H](CC1)[C@@H]1CCCCN[C@@H]21,9
C1CCC[C@@H]2[C@@H](CC1)[C@@H]1CCCCN[C@@H]21,4

C13H16O2 (±1 kJ/mol):

isomer,ΔH relative to the lowest isomer listed (kJ/mol)
C=C/C=C(/C(=O)c1ccco1)C(C)(C)C,16
C=C/C=C(\C(=O)c1ccco1)C(C)(C)C,0

C4H7N3O4 (±2 kJ/mol):

isomer,ΔH relative to the lowest isomer listed (kJ/mol)
CC(=O)NC[C@@H](N=O)[N+](=O)[O-],298
CN(/C=C/[N+](=O)[O-])C[N+](=O)[O-],440
CC(=O)NC/C(=N\O)[N+](=O)[O-],244
O=CCNC(=O)CN[N+](=O)[O-],155
NCCC(=O)O/N=C/[N+](=O)[O-],305
NC(=O)CNC(=O)CON=O,17
N=C(C[N+](=O)[O-])OCC(N)=O,99
NC(=O)CNC(=O)C[N+](=O)[O-],22
O=CCNC(=O)NC[N+](=O)[O-],74
NC(=O)CC(=O)NC[N+](=O)[O-],0
CC(=O)N/C(C[N+](=O)[O-])=N\O,198
NC(=O)CN(C=O)C[N+](=O)[O-],52